**Proton affinities, computed (gas phase, 298.15 K, ±0.5 kcal/mol)**

COc1nc(C2CC2)cs1:

ion formed	atom	proton affinity (kcal/mol)
COc1[nH+]c(C2CC2)cs1	N	224.7
C[OH+]c1nc(C2CC2)cs1	O	178.4

COc1nc(CO)cs1:

ion formed	atom	proton affinity (kcal/mol)
COc1[nH+]c(CO)cs1	N	223.1
C[OH+]c1nc(CO)cs1	O	175.0

COc1nc(Cc2ccccc2)cs1:

ion formed	atom	proton affinity (kcal/mol)
COc1[nH+]c(Cc2ccccc2)cs1	N	225.6
C[OH+]c1nc(Cc2ccccc2)cs1	O	177.7

COc1nc(F)cs1:

ion formed	atom	proton affinity (kcal/mol)
COc1[nH+]c(F)cs1	N	209.9
C[OH+]c1nc(F)cs1	O	169.8

COc1nc(N)cs1:

ion formed	atom	proton affinity (kcal/mol)
COc1[nH+]c(N)cs1	N	220.9
COc1nc([NH3+])cs1	N	209.6
C[OH+]c1nc(N)cs1	O	178.2

COc1nc(O)cs1:

ion formed	atom	proton affinity (kcal/mol)
COc1[nH+]c(O)cs1	N	216.5
COc1nc([OH2+])cs1	O	175.3
C[OH+]c1nc(O)cs1	O	173.6

COc1nc(OC(C)=O)cs1:

ion formed	atom	proton affinity (kcal/mol)
COc1[nH+]c(OC(C)=O)cs1	N	219.9
COc1nc(OC(C)=[OH+])cs1	O	209.5
C[OH+]c1nc(OC(C)=O)cs1	O	175.1